Computed tautomers (isolated molecules, 298.15 K, from a machine-learned potential, ±0.4 kcal/mol)

| tautomer A | tautomer B | ΔH (A to B) (kcal/mol) | ΔG (A to B) (kcal/mol) |
| --- | --- | --- | --- |
| CS(=O)CSC(O)=COC(F)(F)F | CS(=O)CSC(=O)COC(F)(F)F | -11.6 | -12.7 |
| CS(=O)CSC(O)=C[Si](C)(C)C | CS(=O)CSC(=O)C[Si](C)(C)C | -15.2 | -15.3 |
| CS(=O)CSC(O)=Cc1ccc(N)cc1 | CS(=O)CSC(=O)Cc1ccc(N)cc1 | -8.5 | -9.4 |
| CSC(O)=CC#N | CSC(=O)CC#N | -11.4 | -11.7 |
| CSC(O)=CC(F)F | CSC(=O)CC(F)F | -19.6 | -19.9 |
| CSC(O)=CC1CC1 | CSC(=O)CC1CC1 | -18.6 | -19.0 |
| CSC(O)=CC1CO1 | CSC(=O)CC1CO1 | -15.0 | -15.7 |
| CSC(O)=CCCO | CSC(=O)CCCO | -17.4 | -17.3 |